# Isomers, calculated (gas phase, 298.15 K)

## C9H14O3 (±0.02 eV)

{"isomer": "C=CCCC(=O)C[C@H](O)C(C)=O", "enthalpy_above_the_lowest_of_these_ev": 0.000}
{"isomer": "CC#C[C@H](O)CC(=O)CCCO", "enthalpy_above_the_lowest_of_these_ev": 1.225}
{"isomer": "O=C(C[C@H]1CO1)C[C@H](O)C1CC1", "enthalpy_above_the_lowest_of_these_ev": 1.543}

## C13H17NSi (±0.011 eV)

{"isomer": "C[Si](C)(C)/C=C/Cc1ccc(C#N)cc1", "enthalpy_above_the_lowest_of_these_ev": 0.000}
{"isomer": "C[Si](C)(C)/C=C\\Cc1ccc(C#N)cc1", "enthalpy_above_the_lowest_of_these_ev": 0.074}

## C18H30F2N2O (±0.014 eV)

{"isomer": "C=C[C@H]1CN[C@H](OC2CCCCC2)C[C@H]2C[C@@H](C(F)F)NC[C@H]21", "enthalpy_above_the_lowest_of_these_ev": 0.000}
{"isomer": "C=C[C@H]1CN[C@H](OC2CCCCC2)C[C@@H]2C[C@H](C(F)F)NC[C@@H]21", "enthalpy_above_the_lowest_of_these_ev": 0.129}
{"isomer": "C=C[C@H]1CN[C@H](OC2CCCCC2)C[C@H]2C[C@H](C(F)F)NC[C@@H]21", "enthalpy_above_the_lowest_of_these_ev": 0.153}
{"isomer": "C=C[C@H]1CN[C@H](OC2CCCCC2)C[C@@H]2C[C@@H](C(F)F)NC[C@H]21", "enthalpy_above_the_lowest_of_these_ev": 0.176}

## C15H21N3O4S2 (±0.015 eV)

{"isomer": "NCC(=O)c1cccc(S(=O)(=O)N[C@H]2CCC[C@H](C(N)=O)SC2)c1", "enthalpy_above_the_lowest_of_these_ev": 0.000}
{"isomer": "NCC(=O)c1cccc(S(=O)(=O)N[C@H]2CCC[C@@H](C(N)=O)SC2)c1", "enthalpy_above_the_lowest_of_these_ev": 0.055}

## C11H15N5O2 (±0.03 eV)

{"isomer": "O=C(N[C@]12CCN[C@H]1CCCO2)c1cnncn1", "enthalpy_above_the_lowest_of_these_ev": 0.000}
{"isomer": "CCO[C@H]1C[C@H]1Cn1ncnc1Oc1ccn[nH]1", "enthalpy_above_the_lowest_of_these_ev": 1.352}
{"isomer": "CC(C)(C)N(c1cccnn1)[C@H](O)c1cnno1", "enthalpy_above_the_lowest_of_these_ev": 1.769}
{"isomer": "CC(=O)[C@H](c1nnncc1/C=N/O)[C@H]1CCNC1", "enthalpy_above_the_lowest_of_these_ev": 2.578}

## C11H13NO2S (±0.03 eV)

{"isomer": "COc1ccc(C(N)=O)c2c1CSCC2", "enthalpy_above_the_lowest_of_these_ev": 0.000}
{"isomer": "CSc1ccc(C)c2nc(CCO)oc12", "enthalpy_above_the_lowest_of_these_ev": 0.167}
{"isomer": "CNc1scc2cc(OC)cc(OC)c12", "enthalpy_above_the_lowest_of_these_ev": 1.566}